## Reaction energies, calculated (gas phase, 298.15 K, ±2 kJ/mol)

| reaction | reaction enthalpy (kJ/mol) |
| --- | --- |
| CC#CC=C[N+](=O)[O-] + [H][H] -> CC=CC=C[N+](=O)[O-] | -177 |
| CC#CC=C[N+](=O)[O-] + Cl -> CC#CCC(Cl)[N+](=O)[O-] | -38 |
| CC#CC=C[N+](=O)[O-] + O -> CC#CC(O)C[N+](=O)[O-] | -32 |
| CC#CC=C[N+](=O)[O-] + Cl -> CC#CC(Cl)C[N+](=O)[O-] | -39 |
| O=C=CC=CCC(=O)O + O -> O=C=CCC(O)CC(=O)O | -42 |
| O=C=CC=CCC(=O)O + CN -> CNC(=O)CC=CC=C=O + O | -28 |
| O=C=CC=CCC(=O)O + CO -> COC(=O)CC=CC=C=O + O | -20 |
| O=C=CC=CCC(=O)O + C=CC=C -> O=C=CC1CC=CCC1CC(=O)O | -156 |
| OCCSCBr + C -> CCO + CSCBr | 15 |
| OCCSCBr -> O=CCSCBr + [H][H] | 75 |
| OCCSCBr + Cl -> OCCSCCl + Br | 10 |
| Sc1ncc(Br)s1 + ClCl -> Sc1nc(Cl)c(Br)s1 + Cl | -113 |
| Sc1ncc(Br)s1 + Cl -> Sc1ncc(Cl)s1 + Br | 8 |
| Sc1ncc(Br)s1 + O[N+](=O)[O-] -> O=[N+]([O-])c1nc(S)sc1Br + O | -93 |
| CC(N)P(C)C + ClCl -> CC(N)P(C)CCl + Cl | -116 |
| CC(N)P(C)C + C -> CC + CP(C)CN | 21 |
| CC(N)P(C)C + ClCl -> CP(C)C(C)(N)Cl + Cl | -150 |
| O=CC=C[N+](=O)[O-] + [H][H] -> O=[N+]([O-])C=CCO | -80 |
| O=CC=C[N+](=O)[O-] + [H][H] -> O=CCC[N+](=O)[O-] | -135 |
| O=CC=C[N+](=O)[O-] + Cl -> O=CCC(Cl)[N+](=O)[O-] | -51 |
| O=CC=C[N+](=O)[O-] + Br -> O=CCC(Br)[N+](=O)[O-] | -58 |
| C1CC2CSCNC2C1 + ClCl -> ClC1SCNC2CCCC21 + Cl | -124 |
| C1CC2CSCNC2C1 + OO -> O=S1CNC2CCCC2C1 + O | -209 |
| C1CC2CSCNC2C1 + ClCl -> ClC1CCC2NCSCC12 + Cl | -129 |
| OCC#CCC1CC1 + [H][H] -> OCC=CCC1CC1 | -171 |
| OCC#CCC1CC1 + [H][H] -> CC(C)CC#CCO | -161 |
| OCC#CCC1CC1 + ClCl -> OCC#CC(Cl)C1CC1 + Cl | -116 |
| OCC#CCC1CC1 + [H][H] -> CCCCC#CCO | -152 |
| Oc1cc(C2CC2)on1 + [H][H] -> CCCc1cc(O)no1 | -153 |
| Oc1cc(C2CC2)on1 + ClCl -> Oc1noc(C2CC2)c1Cl + Cl | -102 |
| Oc1cc(C2CC2)on1 + [H][H] -> CC(C)c1cc(O)no1 | -157 |
| Oc1cc(C2CC2)on1 + ClCl -> Oc1cc(C2(Cl)CC2)on1 + Cl | -107 |
| ClCCc1ccco1 + C -> CCCl + Cc1ccco1 | 8 |
| ClCCc1ccco1 + ClCl -> ClCCc1occc1Cl + Cl | -111 |
| ClCCc1ccco1 + O[N+](=O)[O-] -> O=[N+]([O-])c1ccoc1CCCl + O | -117 |
| ClCCc1ccco1 + ClCl -> ClCC(Cl)c1ccco1 + Cl | -117 |
| C#CC1CCCCC1=O + ClCl -> C#CC1CCCC(Cl)C1=O + Cl | -116 |
| C#CC1CCCCC1=O + CO -> C#CC1CCCCC1(O)OC | -51 |
| C#CC1CCCCC1=O + [H][H] -> C#CC1CCCCC1O | -75 |
| C#CC1CCCCC1=O + NO -> C#CC1CCCCC1=NO + O | -47 |
| COCCN=C=N + C -> CCOC + CN=C=N | 19 |
| COCCN=C=N + ClCl -> COCC(Cl)N=C=N + Cl | -122 |
| COCCN=C=N + C -> CCN=C=N + COC | 24 |
| COCCN=C=N + ClCl -> N=C=NCCOCCl + Cl | -135 |